Conformers, computed (isolated molecules, atoms numbered as in the SMILES, hydrogens last, ±0.1 kcal/mol)

CS[C@H]1Cc2ccc(N(C)C(C)(C)C)cc2C1

conformer: shape | energy above the lowest (kcal/mol)
1: C1-S2-C3-C4 65°; C7-C8-N9-C10 -42°; C8-N9-C11-C12 -63° | 0.00
2: C1-S2-C3-C4 176°; C7-C8-N9-C10 -44°; C8-N9-C11-C12 174° | 0.02
3: C1-S2-C3-C4 -61°; C7-C8-N9-C10 -136°; C8-N9-C11-C12 -177° | 0.17
4: C1-S2-C3-C4 -63°; C7-C8-N9-C10 -42°; C8-N9-C11-C12 -63° | 0.65
5: C1-S2-C3-C4 -60°; C7-C8-N9-C10 137°; C8-N9-C11-C12 59° | 0.67

CS[C@H]1Cc2ncnnc2[C@@H](N(C)C)N1C#Cc1cc[nH]n1

1: C1-S2-C3-C4 172°; C10-C11-N12-C13 62° | 0.00
2: C1-S2-C3-C4 172°; C10-C11-N12-C13 -168° | 0.08
3: C1-S2-C3-C4 -68°; C10-C11-N12-C13 -80° | 0.37
4: C1-S2-C3-C4 176°; C10-C11-N12-C13 -173° | 0.42
5: C1-S2-C3-C4 179°; C10-C11-N12-C13 33° | 1.14

CS[C@H]1N(C(C)(C)C)CCC[C@]1(/N=N/[C@@H]1CC[C@](F)(C#N)C1)NN

1: C1-S2-C3-N4 134°; C3-N4-C5-C6 -148°; C11-C12-N13-N14 -24°; N13-N14-C15-C16 -109°; C11-C12-N23-N24 60°; S2 on C3 axial; C5 on N4 equatorial; N13 on C12 equatorial; N23 on C12 axial | 0.00
2: C1-S2-C3-N4 134°; C3-N4-C5-C6 -31°; C11-C12-N13-N14 -28°; N13-N14-C15-C16 -131°; C11-C12-N23-N24 59°; S2 on C3 axial; C5 on N4 equatorial; N13 on C12 equatorial; N23 on C12 axial | 0.07
3: C1-S2-C3-N4 138°; C3-N4-C5-C6 -148°; C11-C12-N13-N14 -3°; N13-N14-C15-C16 -119°; C11-C12-N23-N24 67°; S2 on C3 axial; C5 on N4 equatorial; N13 on C12 equatorial; N23 on C12 axial | 0.61
4: C1-S2-C3-N4 60°; C3-N4-C5-C6 138°; C11-C12-N13-N14 -16°; N13-N14-C15-C16 -115°; C11-C12-N23-N24 58°; S2 on C3 axial; C5 on N4 axial; N13 on C12 equatorial; N23 on C12 axial | 2.75
5: C1-S2-C3-N4 110°; C3-N4-C5-C6 -38°; C11-C12-N13-N14 -166°; N13-N14-C15-C16 145°; C11-C12-N23-N24 64°; S2 on C3 axial; C5 on N4 equatorial; N13 on C12 equatorial; N23 on C12 axial | 4.43